Bonds broken and formed (calculated, gas phase, 298.15 K, bond dissociation enthalpies in kJ/mol, from a machine-learned potential, ±3 kJ/mol)

COc1cc(C(F)(F)F)cc(S(C)(=O)=O)n1 + methane (C) -> dimethyl ether (COC) + CS(=O)(=O)c1cc(C(F)(F)F)ccn1; broken O-C in COc1cc(C(F)(F)F)cc(S(C)(=O)=O)n1 448, C-H in methane (C) 438; formed O-C in dimethyl ether (COC) 349, C-H in CS(=O)(=O)c1cc(C(F)(F)F)ccn1 457; ΔH 886 - 806 = 80 kJ/mol